Heats of reaction (calculated, gas phase, 298.15 K, from a machine-learned potential, ±3 kJ/mol):

reaction	ΔH (kJ/mol)
CSC=CCC(N)=O + bromine, BrBr -> CSC(Br)C(Br)CC(N)=O	-111
CSC=CCC(N)=O + 1,3-butadiene, C=CC=C -> CSC1CC=CCC1CC(N)=O	-165
CSC=CCC(N)=O + chlorine, ClCl -> NC(=O)CC=CSCCl + hydrogen chloride, Cl	-113
CSC=CCC(N)=O + hydrogen chloride, Cl -> CSCC(Cl)CC(N)=O	-61
C#CCC(=O)NCC=O + hydrogen, [H][H] -> C=CCC(=O)NCC=O	-167
C#CCC(=O)NCC=O + hydrogen peroxide, OO -> C#CCC(=O)NCC(=O)O + water, O	-368
C#CCC(=O)NCC=O + chlorine, ClCl -> C#CCC(=O)NC(Cl)C=O + hydrogen chloride, Cl	-118
C#CCC(=O)NCC=O + hydrogen, [H][H] -> C#CCC(=O)NCCO	-78
COOCC(O)CCO -> COOCC(=O)CCO + hydrogen, [H][H]	69
COOCC(O)CCO -> C=CC(O)COOC + water, O	45
COOCC(O)CCO -> COOCC(O)CC=O + hydrogen, [H][H]	81
COOCC(O)CCO + methane, C -> CCC(O)COOC + methanol, CO	28
c1[nH]nc2c1NCC2 + chlorine, ClCl -> ClC1Cc2n[nH]cc2N1 + hydrogen chloride, Cl	-143
c1[nH]nc2c1NCC2 + chlorine, ClCl -> ClC1CNc2c[nH]nc21 + hydrogen chloride, Cl	-121
c1[nH]nc2c1NCC2 + chlorine, ClCl -> Clc1[nH]nc2c1NCC2 + hydrogen chloride, Cl	-111
c1[nH]nc2c1NCC2 + nitric acid, O[N+](=O)[O-] -> O=[N+]([O-])c1[nH]nc2c1NCC2 + water, O	-128